# Computed reaction energies (isolated molecules, 298.15 K, ±1.2 kcal/mol)

{"reaction": "N#Cc1ccc(Nc2cccn2C(=O)Nc2c[nH]cn2)cc1 + O[N+](=O)[O-] → N#Cc1ccc(Nc2cccn2C(=O)Nc2c[nH]c([N+](=O)[O-])n2)cc1 + O", "reaction_enthalpy_kcal_per_mol": -26.1}